Enthalpies of isomers, computed (gas phase, 298.15 K)

C16H23NO (±0.3 kcal/mol):

| isomer | ΔH relative to the lowest isomer listed (kcal/mol) |
| --- | --- |
| c1ccc(OC[C@@H]2CCN[C@@H]3CCCC[C@@H]23)cc1 | 0.0 |
| c1ccc(OC[C@@H]2CCN[C@H]3CCCC[C@@H]23)cc1 | 2.5 |
| c1ccc(OC[C@@H]2CCN[C@H]3CCCC[C@H]23)cc1 | 8.4 |
| c1ccc(OC[C@@H]2CCN[C@@H]3CCCC[C@H]23)cc1 | 2.3 |

C8H9NO (±0.5 kcal/mol):

| isomer | ΔH relative to the lowest isomer listed (kcal/mol) |
| --- | --- |
| CC(=O)/C=C/[C@@H]1C[C@H]1C#N | 9.1 |
| C=C[C@@H]1N[C@H]1c1ccco1 | 26.8 |
| C=Cc1cncc(OC)c1 | 0.0 |

C11H18O (±0.2 kcal/mol):

| isomer | ΔH relative to the lowest isomer listed (kcal/mol) |
| --- | --- |
| C=C[C@H]1CC[C@H](CC(C)=O)CC1 | 0.0 |
| C=C[C@H]1CC[C@@H](CC(C)=O)CC1 | 1.8 |